**Heats of reaction, computed (gas phase, 298.15 K, machine-learned potential, ±0.03 eV)**

{"reaction": "C=COCC=CCCl + chlorine (ClCl) → C=COCC=CC(Cl)Cl + hydrogen chloride (Cl)", "delta_h_ev": -1.159}
{"reaction": "C=COCC=CCCl + hydrogen bromide (Br) → CC(Br)OCC=CCCl", "delta_h_ev": -0.832}
{"reaction": "C=COCC=CCCl + water (O) → CC(O)OCC=CCCl", "delta_h_ev": -0.725}
{"reaction": "C=COCC=CCCl + hydrogen chloride (Cl) → C=COCCC(Cl)CCl", "delta_h_ev": -0.749}
{"reaction": "COc1cc(CO)no1 + chlorine (ClCl) → OCc1cc(OCCl)on1 + hydrogen chloride (Cl)", "delta_h_ev": -1.219}
{"reaction": "COc1cc(CO)no1 + chlorine (ClCl) → COc1cc(C(O)Cl)no1 + hydrogen chloride (Cl)", "delta_h_ev": -1.389}
{"reaction": "COc1cc(CO)no1 + nitric acid (O[N+](=O)[O-]) → COc1onc(CO)c1[N+](=O)[O-] + water (O)", "delta_h_ev": -1.152}
{"reaction": "COc1cc(CO)no1 → COc1cc(C=O)no1 + hydrogen ([H][H])", "delta_h_ev": 0.751}
{"reaction": "C=CC1CC1C + hydrogen bromide (Br) → CC1CC1CCBr", "delta_h_ev": -0.745}
{"reaction": "C=CC1CC1C + 1,3-butadiene (C=CC=C) → CC1CC1C1CC=CCC1", "delta_h_ev": -1.734}
{"reaction": "C=CC1CC1C + chlorine (ClCl) → C=CC1C(C)C1Cl + hydrogen chloride (Cl)", "delta_h_ev": -1.204}
{"reaction": "C=CC1CC1C + water (O) → CC1CC1CCO", "delta_h_ev": -0.380}
{"reaction": "CC(=O)COC=CC#N + hydrogen cyanide (C#N) → CC(O)(C#N)COC=CC#N", "delta_h_ev": -0.503}
{"reaction": "CC(=O)COC=CC#N + hydrogen chloride (Cl) → CC(=O)COCC(Cl)C#N", "delta_h_ev": -0.151}
{"reaction": "CC(=O)COC=CC#N + chlorine (ClCl) → N#CC=COCC(=O)CCl + hydrogen chloride (Cl)", "delta_h_ev": -1.003}
{"reaction": "CC(=O)COC=CC#N + water (O) → CC(O)(O)COC=CC#N", "delta_h_ev": -0.340}